Relaxed molecules: calculated positions (Å); atoms in the order of the SMILES, hydrogens last

N1: at (-2.531, 1.981, -3.593)
C2: at (-1.472, 1.618, -3.305)
C3: at (-0.125, 1.146, -2.984)
O4: at (0.066, 1.357, -1.589)
C5: at (1.238, 0.961, -1.073)
S6: at (2.464, 0.312, -1.919)
C7: at (1.219, 1.162, 0.419)
C8: at (0.450, 0.038, 1.075)
C9: at (-0.925, 0.135, 1.274)
C10: at (-1.636, -0.913, 1.845)
C11: at (-0.959, -2.067, 2.216)
Cl12: at (-1.835, -3.374, 2.934)
C13: at (0.411, -2.187, 2.024)
C14: at (1.109, -1.131, 1.450)
H15: at (-0.026, 0.088, -3.223)
H16: at (0.619, 1.698, -3.557)
H17: at (2.244, 1.181, 0.776)
H18: at (0.743, 2.117, 0.636)
H19: at (-1.449, 1.035, 0.978)
H20: at (-2.701, -0.841, 2.005)
H21: at (0.919, -3.093, 2.321)
H22: at (2.175, -1.219, 1.292)

Bonds of each atom but hydrogen, with their lengths:
N1: C2 1.156
C2: N1 1.156, C3 1.463
C3: C2 1.463, O4 1.424, H15 1.089, H16 1.089
O4: C3 1.424, C5 1.340
C5: O4 1.340, S6 1.625, C7 1.506
S6: C5 1.625
C7: C5 1.506, C8 1.512, H17 1.086, H18 1.089
C8: C7 1.512, C9 1.393, C14 1.393
C9: C8 1.393, C10 1.389, H19 1.083
C10: C9 1.389, C11 1.388, H20 1.079
C11: C10 1.388, Cl12 1.729, C13 1.389
Cl12: C11 1.729
C13: C11 1.389, C14 1.390, H21 1.080
C14: C8 1.393, C13 1.390, H22 1.081

Double bond: C5=S6
Triple bond: N1#C2
Aromatic bonds: C8:C9, C8:C14, C9:C10, C10:C11, C11:C13, C13:C14

SMILES: N#CCOC(=S)Cc1ccc(Cl)cc1

C1: at (3.036, 2.512, 1.784)
C2: at (1.990, 2.049, 1.087)
C3: at (1.019, 1.127, 1.646)
C4: at (-0.028, 0.599, 0.970)
C5: at (-0.275, 0.988, -0.463)
O6: at (-0.488, 2.145, -0.767)
C7: at (-0.227, -0.083, -1.500)
C8: at (0.351, -1.327, -1.242)
C9: at (0.417, -2.284, -2.248)
C10: at (-0.105, -2.007, -3.508)
C11: at (-0.682, -0.766, -3.767)
C12: at (-0.737, 0.195, -2.769)
N13: at (-0.876, -0.390, 1.462)
C14: at (-0.647, -0.818, 2.824)
C15: at (-2.289, -0.228, 1.152)
H16: at (3.204, 2.211, 2.811)
H17: at (3.741, 3.201, 1.345)
H18: at (1.848, 2.380, 0.067)
H19: at (1.187, 0.828, 2.672)
H20: at (0.748, -1.539, -0.260)
H21: at (0.873, -3.243, -2.051)
H22: at (-0.059, -2.755, -4.286)
H23: at (-1.085, -0.552, -4.747)
H24: at (-1.169, 1.169, -2.952)
H25: at (-1.334, -1.629, 3.054)
H26: at (0.372, -1.185, 2.933)
H27: at (-0.805, -0.011, 3.551)
H28: at (-2.422, -0.003, 0.097)
H29: at (-2.806, -1.162, 1.364)
H30: at (-2.750, 0.575, 1.739)

Bonds of each atom but hydrogen, with their lengths:
C1: C2 1.340, H16 1.083, H17 1.079
C2: C1 1.340, C3 1.451, H18 1.082
C3: C2 1.451, C4 1.354, H19 1.082
C4: C3 1.354, C5 1.505, N13 1.393
C5: C4 1.505, O6 1.215, C7 1.492
O6: C5 1.215
C7: C5 1.492, C8 1.396, C12 1.396
C8: C7 1.396, C9 1.390, H20 1.080
C9: C8 1.390, C10 1.392, H21 1.080
C10: C9 1.392, C11 1.393, H22 1.080
C11: C10 1.393, C12 1.387, H23 1.081
C12: C7 1.396, C11 1.387, H24 1.081
N13: C4 1.393, C14 1.446, C15 1.456
C14: N13 1.446, H25 1.087, H26 1.089, H27 1.098
C15: N13 1.456, H28 1.087, H29 1.088, H30 1.096

Double bonds: C1=C2, C3=C4, C5=O6
Aromatic bonds: C7:C8, C7:C12, C8:C9, C9:C10, C10:C11, C11:C12

SMILES: C=C/C=C(\C(=O)c1ccccc1)N(C)C

C1: at (-1.175, -0.725, 0.936)
C2: at (0.350, -0.660, 0.808)
Si3: at (0.907, -0.066, -0.850)
N4: at (0.242, 1.648, -1.079)
O5: at (0.111, 2.062, -2.228)
O6: at (-0.002, 2.313, -0.071)
H7: at (-1.614, 0.265, 0.829)
H8: at (-1.611, -1.371, 0.173)
H9: at (-1.469, -1.115, 1.907)
H10: at (0.771, -0.001, 1.569)
H11: at (0.792, -1.647, 0.969)
H12: at (2.357, 0.122, -0.990)
H13: at (0.341, -0.824, -1.972)

Bonds of each atom but hydrogen, with their lengths:
C1: C2 1.532, H7 1.088, H8 1.091, H9 1.087
C2: C1 1.532, Si3 1.847, H10 1.091, H11 1.093
Si3: C2 1.847, N4 1.853, H12 1.469, H13 1.468
N4: Si3 1.853, O5 1.228, O6 1.232
O5: N4 1.228
O6: N4 1.232

Double bond: N4=O5

SMILES: CC[SiH2][N+](=O)[O-]

C1: at (-4.399, 2.078, 1.805)
C2: at (-3.227, 2.048, 1.527)
C3: at (-1.809, 2.000, 1.166)
C4: at (-1.588, 1.312, -0.155)
C5: at (-0.910, 0.180, -0.361)
C6: at (-0.264, -0.644, 0.676)
C7: at (-0.141, -2.124, 0.486)
C8: at (1.105, -1.290, 0.436)
C9: at (1.766, -1.104, -0.874)
O10: at (1.254, -1.278, -1.953)
O11: at (3.038, -0.703, -0.716)
C12: at (3.747, -0.495, -1.941)
H13: at (-5.431, 2.104, 2.053)
H14: at (-1.254, 1.510, 1.965)
H15: at (-1.431, 3.023, 1.109)
H16: at (-2.046, 1.797, -1.008)
H17: at (-0.827, -0.190, -1.374)
H18: at (-0.392, -0.318, 1.697)
H19: at (-0.474, -2.515, -0.463)
H20: at (-0.278, -2.765, 1.343)
H21: at (1.773, -1.302, 1.283)
H22: at (4.746, -0.190, -1.652)
H23: at (3.777, -1.415, -2.520)
H24: at (3.264, 0.279, -2.531)

Bonds of each atom but hydrogen, with their lengths:
C1: C2 1.205, H13 1.062
C2: C1 1.205, C3 1.464
C3: C2 1.464, C4 1.506, H14 1.089, H15 1.092
C4: C3 1.506, C5 1.335, H16 1.083
C5: C4 1.335, C6 1.474, H17 1.082
C6: C5 1.474, C7 1.497, C8 1.533, H18 1.079
C7: C6 1.497, C8 1.500, H19 1.079, H20 1.079
C8: C6 1.533, C7 1.500, C9 1.479, H21 1.079
C9: C8 1.479, O10 1.207, O11 1.343
O10: C9 1.207
O11: C9 1.343, C12 1.431
C12: O11 1.431, H22 1.084, H23 1.087, H24 1.086

Double bonds: C4=C5, C9=O10
Triple bond: C1#C2

SMILES: C#CC/C=C\[C@H]1C[C@H]1C(=O)OC

N1: at (0.354, 3.788, 1.072)
C2: at (-0.151, 2.854, 0.614)
C3: at (-0.787, 1.617, 0.106)
O4: at (-1.511, 1.998, -1.043)
C5: at (-1.729, 1.073, 1.203)
B6: at (-2.472, -0.249, 0.759)
O7: at (-2.594, -1.368, 1.519)
O8: at (-3.063, -0.257, -0.475)
C9: at (0.301, 0.591, -0.200)
C10: at (0.315, -0.099, -1.406)
C11: at (1.271, -1.076, -1.654)
C12: at (2.244, -1.377, -0.702)
N13: at (3.173, -2.393, -0.925)
C14: at (2.238, -0.675, 0.507)
C15: at (1.279, 0.295, 0.750)
H16: at (-2.179, 1.319, -1.196)
H17: at (-1.149, 0.913, 2.113)
H18: at (-2.466, 1.850, 1.424)
H19: at (-2.133, -1.319, 2.356)
H20: at (-3.475, -1.099, -0.684)
H21: at (-0.415, 0.137, -2.166)
H22: at (1.269, -1.604, -2.599)
H23: at (3.351, -2.587, -1.896)
H24: at (4.031, -2.293, -0.410)
H25: at (2.993, -0.887, 1.253)
H26: at (1.310, 0.845, 1.682)

Bonds of each atom but hydrogen, with their lengths:
N1: C2 1.156
C2: N1 1.156, C3 1.481
C3: C2 1.481, O4 1.411, C5 1.545, C9 1.526
O4: C3 1.411, H16 0.965
C5: C3 1.545, B6 1.580, H17 1.091, H18 1.093
B6: C5 1.580, O7 1.358, O8 1.368
O7: B6 1.358, H19 0.957
O8: B6 1.368, H20 0.960
C9: C3 1.526, C10 1.390, C15 1.395
C10: C9 1.390, C11 1.389, H21 1.080
C11: C10 1.389, C12 1.394, H22 1.083
C12: C11 1.394, N13 1.395, C14 1.398
N13: C12 1.395, H23 1.006, H24 1.006
C14: C12 1.398, C15 1.386, H25 1.082
C15: C9 1.395, C14 1.386, H26 1.083

Triple bond: N1#C2
Aromatic bonds: C9:C10, C9:C15, C10:C11, C11:C12, C12:C14, C14:C15

SMILES: N#C[C@](O)(CB(O)O)c1ccc(N)cc1

C1: at (1.170, 0.660, -2.031)
C2: at (2.331, 1.056, -1.516)
C3: at (2.918, 0.577, -0.232)
O4: at (2.066, -0.425, 0.324)
C5: at (2.409, -0.853, 1.548)
O6: at (3.397, -0.478, 2.134)
C7: at (1.481, -1.870, 2.090)
C8: at (0.167, -1.984, 1.846)
C9: at (-0.688, -1.082, 1.058)
C10: at (-0.655, 0.303, 1.235)
C11: at (-1.478, 1.130, 0.487)
C12: at (-2.356, 0.607, -0.462)
C13: at (-3.208, 1.512, -1.306)
C14: at (-2.404, -0.777, -0.621)
C15: at (-1.592, -1.612, 0.138)
H16: at (0.822, 1.066, -2.969)
H17: at (0.547, -0.068, -1.530)
H18: at (2.935, 1.791, -2.035)
H19: at (3.023, 1.397, 0.482)
H20: at (3.914, 0.158, -0.384)
H21: at (1.959, -2.564, 2.765)
H22: at (-0.338, -2.831, 2.299)
H23: at (0.017, 0.729, 1.969)
H24: at (-1.437, 2.201, 0.640)
H25: at (-2.664, 1.831, -2.196)
H26: at (-3.492, 2.408, -0.757)
H27: at (-4.114, 1.007, -1.635)
H28: at (-3.086, -1.208, -1.343)
H29: at (-1.647, -2.684, 0.002)

Bonds of each atom but hydrogen, with their lengths:
C1: C2 1.330, H16 1.080, H17 1.081
C2: C1 1.330, C3 1.491, H18 1.084
C3: C2 1.491, O4 1.428, H19 1.092, H20 1.091
O4: C3 1.428, C5 1.341
C5: O4 1.341, O6 1.208, C7 1.480
O6: C5 1.208
C7: C5 1.480, C8 1.341, H21 1.080
C8: C7 1.341, C9 1.472, H22 1.085
C9: C8 1.472, C10 1.397, C15 1.394
C10: C9 1.397, C11 1.386, H23 1.083
C11: C10 1.386, C12 1.395, H24 1.083
C12: C11 1.395, C13 1.502, C14 1.394
C13: C12 1.502, H25 1.091, H26 1.089, H27 1.088
C14: C12 1.394, C15 1.390, H28 1.083
C15: C9 1.394, C14 1.390, H29 1.082

Double bonds: C1=C2, C5=O6, C7=C8
Aromatic bonds: C9:C10, C9:C15, C10:C11, C11:C12, C12:C14, C14:C15

SMILES: C=CCOC(=O)/C=C\c1ccc(C)cc1